Tautomers (calculated, gas phase, 298.15 K, from a machine-learned potential, ±0.7 kcal/mol):

tautomer A	tautomer B	ΔH (A to B) (kcal/mol)	ΔG (A to B) (kcal/mol)
CS(=O)(=O)CC(=O)CC(O)c1ccc(Cl)cc1	CS(=O)(=O)CC(O)=CC(O)c1ccc(Cl)cc1	7.7	7.9
CS(=O)(=O)CC(=O)CC(O)c1ccc(Cl)cc1	CS(=O)(=O)C=C(O)CC(O)c1ccc(Cl)cc1	3.7	4.8